# Calculated electron affinities of radicals (isolated molecules, 298.15 K, from a machine-learned potential, ±2 kJ/mol)

radical: anion; electron affinity (kJ/mol)
- [O]CC1CC(F)CO1: [O-]CC1CC(F)CO1; 223
- COc1cccc2c1[N]C(C(F)(F)F)=C2: COc1cccc2cc(C(F)(F)F)[n-]c12; 295
- N#CN1CC([NH])CC1=O: N#CN1CC([NH-])CC1=O; 188
- N#CN1CC(N)[CH]C1=O: N#CN1CC(N)[CH-]C1=O; 247